**Calculated isomers (isolated molecules, 298.15 K, ±0.014 eV)**

C3H9O5P:

{"isomer": "COCO[P@](=O)(O)OC", "relative_enthalpy_ev": 1.098}
{"isomer": "COP(=O)(OC)OCO", "relative_enthalpy_ev": 1.058}
{"isomer": "CO[P@](=O)(O)OCCO", "relative_enthalpy_ev": 0.697}
{"isomer": "COCCOP(=O)(O)O", "relative_enthalpy_ev": 0.623}
{"isomer": "O=P(O)(O)OCCCO", "relative_enthalpy_ev": 0.161}
{"isomer": "C[C@H](CO)OP(=O)(O)O", "relative_enthalpy_ev": 0.019}
{"isomer": "C[C@H](O)COP(=O)(O)O", "relative_enthalpy_ev": 0.000}

C9H18N2O:

{"isomer": "OCC[C@H]1NC[C@H]2CCC[C@@H]2N1", "relative_enthalpy_ev": 0.313}
{"isomer": "OCC[C@H]1NC[C@@H]2CCC[C@@H]2N1", "relative_enthalpy_ev": 0.100}
{"isomer": "OCC[C@H]1NC[C@@H]2CCC[C@H]2N1", "relative_enthalpy_ev": 0.077}
{"isomer": "OCC[C@H]1NC[C@H]2CCC[C@H]2N1", "relative_enthalpy_ev": 0.000}